# Computed electron affinities of radicals (gas phase, 298.15 K, machine-learned potential, ±0.5 kcal/mol)

radical: anion; electron affinity (kcal/mol)
- C#CC1CC([N]N)C(C(=O)CC)C1: C#CC1CC([N-]N)C(C(=O)CC)C1; 19.3
- CC(=O)[CH]C1C=C1: CC(=O)[CH-]C1C=C1; 37.0
- [CH2]C(=O)CC1C=C1: [CH2-]C(=O)CC1C=C1; 41.9
- C#CC1C[C](C(=O)CC)C(NN)C1: C#CC1C[C-](C(=O)CC)C(NN)C1; 48.5
- O=CCNS(=O)(=O)[CH]S: O=CCNS(=O)(=O)[CH-]S; 56.8
- NC[SiH2]OCC[O]: NC[SiH2]OCC[O-]; 59.3
- O=CCNS(=O)(=O)C[S]: O=CCNS(=O)(=O)C[S-]; 72.1
- [C]#CC1CC(NN)C(C(=O)CC)C1: [C-]#CC1CC(NN)C(C(=O)CC)C1; 73.1
- COC(CB([O])O)=NCCO: COC(CB([O-])O)=NCCO; 81.3
- O=CC[N]S(=O)(=O)CS: O=CC[N-]S(=O)(=O)CS; 84.0